Geometry of O/N=C/[C@H]1Cc2c(/N=N/c3ncn[nH]3)cccc21, C11H10N6O, computed (isolated molecules, Å, at the energy minimum):

28
O/N=C/[C@H]1Cc2c(/N=N/c3ncn[nH]3)cccc21
H 4.233 2.562 2.399
C -1.086 -3.184 0.649
H 2.270 1.680 -1.994
C -1.984 2.372 -1.050
C 0.323 1.871 -0.996
N -0.269 -4.192 0.886
C -2.267 1.073 -0.631
H 1.816 -0.606 -1.186
N -1.638 -1.141 0.043
C -1.123 -5.165 1.292
H -3.185 -2.980 0.813
N -0.666 -1.926 0.206
H -2.803 3.055 -1.225
H -0.802 -6.151 1.576
N -2.358 -3.542 0.902
N -2.402 -4.820 1.320
H 2.671 3.591 -0.282
H 1.882 -0.039 0.494
N 3.192 2.037 0.947
H -0.461 3.818 -1.565
C 0.058 0.578 -0.578
O 3.846 3.047 1.667
H -3.291 0.759 -0.484
C 1.834 1.644 -0.993
C 2.612 2.524 -0.076
C -1.249 0.143 -0.387
C -0.669 2.807 -1.243
C 1.514 0.185 -0.504

Rotational constants (GHz): 0.712, 0.210, 0.170